Computed positions (Å) and forces (eV/Å, ±0.009), distorted molecules. Atoms in the order of the SMILES, hydrogens last

## C#CC[C@H]1C(=O)NC(=O)[C@@H]1Br

Energy above the relaxed shape: 6.295 eV

Positions:
C1 2.269 -0.772 1.506
C2 1.428 0.049 1.226
C3 0.770 1.484 0.960
C4 -0.480 1.078 -0.089
C5 0.098 0.647 -1.479
O6 0.783 1.216 -2.157
N7 -0.348 -0.958 -1.663
C8 -1.002 -1.495 -0.645
O9 -1.408 -2.831 -0.593
C10 -1.394 -0.501 0.223
Br11 -3.106 0.058 0.260
H12 2.859 -1.640 1.653
H13 0.327 1.611 1.826
H14 1.296 2.305 0.594
H15 -1.004 1.750 -0.439
H16 0.184 -1.516 -2.473
H17 -0.880 -0.589 1.361

Forces:
C1 -0.252 -0.567 -0.162
C2 0.395 3.822 -0.794
C3 -1.539 -6.607 -4.212
C4 6.426 -9.350 1.425
C5 -3.587 -5.838 5.764
O6 3.591 2.772 -4.564
N7 3.544 1.526 -3.388
C8 -1.327 -9.049 -3.227
O9 2.233 6.947 0.123
C10 4.008 6.181 7.308
Br11 -2.853 0.094 0.097
H12 0.106 -0.083 0.140
H13 -2.223 1.530 4.206
H14 1.399 0.747 -0.581
H15 -6.080 7.125 -1.864
H16 -1.938 1.369 2.610
H17 -1.903 -0.619 -2.880

## O=C(C[SiH3])[C@H](O)c1ccc(C(F)(F)F)cc1

Energy above the relaxed shape: 0.406 eV

Positions:
O1 -1.533 -0.743 -3.106
C2 -1.668 -0.524 -1.948
C3 -2.013 -1.660 -0.974
Si4 -0.459 -2.647 -0.476
C5 -1.506 0.887 -1.469
O6 -1.218 1.756 -2.502
C7 -0.421 0.936 -0.387
C8 0.893 1.037 -0.779
C9 1.920 0.945 0.180
C10 1.538 0.876 1.571
C11 2.648 0.887 2.603
F12 2.264 0.274 3.707
F13 3.771 0.311 2.174
F14 2.978 2.141 2.934
C15 0.215 0.884 1.925
C16 -0.778 0.866 0.968
H17 -2.403 -1.226 -0.077
H18 -2.682 -2.330 -1.404
H19 0.171 -3.185 -1.707
H20 0.516 -1.881 0.235
H21 -0.920 -3.781 0.341
H22 -2.455 1.123 -0.971
H23 -1.241 1.188 -3.291
H24 1.157 1.087 -1.826
H25 2.970 1.040 -0.095
H26 0.003 0.819 3.009
H27 -1.774 0.844 1.276

Forces:
O1 0.330 -0.379 -2.589
C2 -0.541 -1.233 1.829
C3 2.245 1.977 0.323
Si4 -0.622 -0.637 -0.865
C5 0.172 0.349 1.759
O6 -0.088 -0.261 -0.553
C7 -1.334 0.077 0.135
C8 1.600 -0.582 0.553
C9 -1.032 0.535 1.217
C10 1.919 0.156 -2.282
C11 -0.552 0.401 -0.630
F12 -0.030 -0.347 0.670
F13 -0.025 -0.201 -0.134
F14 0.014 0.194 0.114
C15 -0.076 -0.531 1.701
C16 1.530 0.284 -1.009
H17 -0.472 0.093 0.656
H18 -1.219 -1.023 -0.880
H19 -0.086 0.080 0.117
H20 0.476 0.566 0.491
H21 -0.013 -0.015 0.100
H22 -0.073 0.250 -0.109
H23 0.030 0.231 -0.063
H24 -0.129 0.140 -0.022
H25 -0.358 -0.223 0.061
H26 -0.178 0.140 -0.852
H27 -1.487 -0.043 0.258

## OB(O)C[C@H](Cl)CF

Energy above the relaxed shape: 3.484 eV

Positions:
O1 2.102 0.559 0.173
B2 1.259 -0.455 0.073
O3 1.854 -1.592 -0.709
C4 -0.120 -0.451 0.896
C5 -0.637 0.745 0.537
Cl6 -2.161 0.594 1.672
C7 -1.481 0.757 -0.806
F8 -0.268 0.669 -1.700
H9 2.914 0.391 -0.176
H10 1.347 -2.340 -0.888
H11 0.202 -0.800 1.945
H12 -0.621 -1.568 0.374
H13 -0.144 1.592 0.802
H14 -2.055 -0.149 -1.107
H15 -1.802 1.827 -1.058

Forces:
O1 -2.761 1.811 1.874
B2 1.457 -4.059 -1.611
O3 -0.003 4.024 1.985
C4 5.190 -9.514 -1.746
C5 -8.710 0.281 -0.555
Cl6 -1.094 1.500 0.594
C7 4.495 1.693 -0.870
F8 -1.232 -0.135 -0.020
H9 3.345 -0.659 -1.667
H10 -1.420 -1.471 -0.165
H11 -0.929 1.303 -1.340
H12 0.679 3.631 1.665
H13 1.316 2.496 0.343
H14 0.094 1.086 0.914
H15 -0.427 -1.988 0.601

## N#CCCN(C=O)CCCl

Energy above the relaxed shape: 0.439 eV

Positions:
N1 -2.989 -0.226 1.268
C2 -2.351 -0.837 0.567
C3 -1.444 -1.635 -0.305
C4 -0.033 -1.227 -0.187
N5 0.164 0.189 -0.534
C6 0.236 0.531 -1.787
O7 0.063 -0.233 -2.742
C8 0.343 1.201 0.580
C9 1.698 1.135 1.211
Cl10 3.014 1.512 0.127
H11 -1.577 -2.700 -0.113
H12 -1.771 -1.423 -1.356
H13 0.293 -1.358 0.841
H14 0.597 -1.796 -0.821
H15 0.408 1.654 -1.968
H16 -0.438 1.070 1.342
H17 0.184 2.152 0.111
H18 1.903 0.130 1.603
H19 1.786 1.857 2.094

Forces:
N1 -2.023 1.968 2.147
C2 2.633 -2.505 -2.347
C3 -2.172 0.341 -1.220
C4 0.837 1.523 0.945
N5 0.075 -0.117 3.867
C6 -0.236 1.584 -3.494
O7 0.292 0.405 0.900
C8 -0.528 -1.083 -1.232
C9 0.313 0.235 2.169
Cl10 0.389 0.194 -0.598
H11 -0.052 0.122 0.070
H12 0.219 -0.382 0.766
H13 0.205 0.003 0.090
H14 0.443 -0.695 -0.666
H15 -0.088 -1.350 0.353
H16 0.204 -0.169 -0.290
H17 -0.044 0.600 -0.132
H18 -0.126 0.294 -0.074
H19 -0.340 -0.968 -1.255

## O=C(O)C[C@H]1C[C@H]2CCC[C@@H]1C2

Energy above the relaxed shape: 6.549 eV

Positions:
O1 1.696 -2.291 -1.812
C2 1.515 -1.378 -2.402
O3 1.283 -1.076 -3.631
C4 1.110 0.042 -1.575
C5 1.230 -0.207 0.042
C6 1.047 0.985 0.755
C7 -0.040 0.933 1.877
C8 -1.306 1.448 1.444
C9 -1.803 0.814 -0.133
C10 -1.560 -0.622 -0.264
C11 -0.036 -1.035 0.400
C12 -0.281 -0.645 1.832
H13 1.420 -1.965 -4.073
H14 2.012 0.670 -1.859
H15 0.394 0.367 -2.058
H16 1.969 -0.744 0.109
H17 0.833 1.867 0.273
H18 2.099 1.234 1.297
H19 0.137 1.267 2.856
H20 -2.138 1.029 2.105
H21 -1.475 2.609 1.345
H22 -2.814 1.087 -0.325
H23 -1.083 1.389 -0.710
H24 -1.288 -0.866 -1.268
H25 -2.215 -1.146 0.233
H26 0.112 -2.065 0.326
H27 -1.123 -0.964 2.510
H28 0.693 -1.097 2.419

Forces:
O1 2.646 -10.184 3.894
C2 -3.973 12.842 1.233
O3 0.633 -2.827 -3.623
C4 10.971 -4.572 4.004
C5 -11.085 2.144 -6.667
C6 3.781 3.878 6.238
C7 0.521 -4.010 -1.911
C8 -5.697 1.279 -2.711
C9 2.438 2.470 2.980
C10 7.317 1.623 -1.858
C11 -3.379 1.717 1.114
C12 3.821 -0.441 4.083
H13 -0.315 1.317 -0.314
H14 -1.000 -0.245 0.343
H15 -7.565 3.408 -3.668
H16 7.887 -5.113 1.406
H17 -0.186 1.718 -1.929
H18 -2.146 -0.266 -0.970
H19 1.073 0.475 1.147
H20 1.019 0.945 -0.439
H21 0.594 -2.115 0.280
H22 -0.655 0.480 -0.095
H23 -0.481 0.012 -0.709
H24 -1.230 -0.558 -1.007
H25 -3.427 -3.316 2.055
H26 0.092 -1.660 -0.515
H27 0.387 0.092 -1.431
H28 -2.036 0.907 -0.932

## O=CCSSCc1ccc([N+](=O)[O-])cc1

Energy above the relaxed shape: 1.335 eV

Positions:
O1 -3.074 -0.203 0.192
C2 -2.756 0.390 1.194
C3 -1.347 0.313 1.862
S4 -0.838 2.112 2.056
S5 -1.071 2.904 0.233
C6 0.493 2.462 -0.591
C7 0.743 0.951 -0.721
C8 -0.073 0.222 -1.436
C9 0.058 -1.165 -1.457
C10 1.035 -1.780 -0.659
N11 1.239 -3.215 -0.705
O12 2.100 -3.628 0.137
O13 0.518 -3.898 -1.358
C14 1.941 -0.981 0.128
C15 1.704 0.426 0.124
H16 -3.516 1.031 1.707
H17 -0.699 -0.138 1.267
H18 -1.421 0.073 2.919
H19 0.369 2.854 -1.615
H20 1.289 3.037 -0.114
H21 -0.862 0.654 -2.033
H22 -0.538 -1.846 -2.035
H23 2.596 -1.401 0.683
H24 2.325 1.065 0.677

Forces:
O1 0.488 0.114 0.115
C2 0.058 -0.377 0.700
C3 -4.170 3.931 1.634
S4 0.065 -0.631 0.388
S5 0.041 -0.023 -0.497
C6 -0.045 -0.183 -1.153
C7 1.671 4.300 3.199
C8 -2.489 -2.973 -2.654
C9 0.847 -1.156 0.703
C10 1.045 2.384 -0.043
N11 1.827 0.486 3.585
O12 -1.230 0.197 -1.832
O13 -0.764 -1.073 -1.296
C14 -6.029 3.319 -4.176
C15 0.491 -3.132 -0.844
H16 0.574 -0.139 -0.038
H17 2.882 -2.423 -2.099
H18 0.096 -0.695 -0.139
H19 -0.029 0.109 0.367
H20 0.076 -0.414 0.003
H21 -0.029 0.163 0.025
H22 -0.413 0.215 -0.268
H23 4.389 -2.683 3.560
H24 0.648 0.683 0.760